Bond dissociation enthalpies (calculated, isolated molecules, 298.15 K, from a machine-learned potential, ±0.5 kcal/mol)

**C=CC(CCO)S(C)=O**

bond: radicals formed; bond dissociation enthalpy (kcal/mol)
C-S: C=C[CH]CCO + C[S]=O; 43.2
C-S: C=CC(CCO)[S]=O + [CH3] (methyl radical); 57.2
C-C: C=C[CH]S(C)=O + [CH2]CO; 78.5
C-H: C=C[C](CCO)S(C)=O + [H] (hydrogen atom); 84.4
C-C: [CH2]C(C=C)S(C)=O + [CH2]O; 88.3
C-H: C=CC(C[CH]O)S(C)=O + [H] (hydrogen atom); 92.9
C-H: C=CC([CH]CO)S(C)=O + [H] (hydrogen atom); 95.7
C-O: [CH2]CC(C=C)S(C)=O + [OH] (hydroxyl radical); 96.8
C-C: [CH]=C (vinyl radical) + CS(=O)[CH]CCO; 98.6
C-H: [CH2]S(=O)C(C=C)CCO + [H] (hydrogen atom); 101.3
O-H: C=CC(CC[O])S(C)=O + [H] (hydrogen atom); 107.6
C-H: C=[C]C(CCO)S(C)=O + [H] (hydrogen atom); 108.5
C-H: [CH]=CC(CCO)S(C)=O + [H] (hydrogen atom); 111.6

**C=CC(CCl)S(C)=O**

C-S: C=C[CH]CCl + C[S]=O; 39.6
C-S: C=CC(CCl)[S]=O + [CH3] (methyl radical); 54.9
C-C: C=C[CH]S(C)=O + [CH2]Cl; 73.4
C-Cl: [CH2]C(C=C)S(C)=O + [Cl] (chlorine atom); 82.6
C-H: C=C[C](CCl)S(C)=O + [H] (hydrogen atom); 84.4
C-H: C=CC([CH]Cl)S(C)=O + [H] (hydrogen atom); 96.8
C-C: [CH]=C (vinyl radical) + CS(=O)[CH]CCl; 98.5
C-H: [CH2]S(=O)C(C=C)CCl + [H] (hydrogen atom); 101.2
C-H: C=[C]C(CCl)S(C)=O + [H] (hydrogen atom); 108.9
C-H: [CH]=CC(CCl)S(C)=O + [H] (hydrogen atom); 111.8